Relaxed molecules, calculated positions (Å). Atoms in the order of the SMILES, hydrogens last

23
C6H14OSSi
C 3.719 2.221 1.798
S 2.298 1.943 0.727
C 1.804 0.383 1.340
C 0.753 -0.278 0.850
O 0.006 0.235 -0.159
Si -1.320 -0.516 -0.824
C -1.913 0.649 -2.135
C -2.602 -0.774 0.500
C -0.802 -2.154 -1.538
H 4.474 1.454 1.649
H 4.136 3.186 1.520
H 3.417 2.254 2.843
H 2.379 -0.052 2.144
H 0.467 -1.246 1.249
H -2.794 0.253 -2.639
H -1.139 0.814 -2.884
H -2.176 1.615 -1.703
H -3.490 -1.259 0.091
H -2.225 -1.406 1.305
H -2.908 0.177 0.937
H -1.655 -2.670 -1.983
H -0.383 -2.810 -0.774
H -0.048 -2.019 -2.314

Bonds of each atom but hydrogen, with their lengths:
C1: S2 1.801, H10 1.087, H11 1.087, H12 1.088
S2: C1 1.801, C3 1.747
C3: S2 1.747, C4 1.335, H13 1.080
C4: C3 1.335, O5 1.356, H14 1.085
O5: C4 1.356, Si6 1.663
Si6: O5 1.663, C7 1.851, C8 1.861, C9 1.860
C7: Si6 1.851, H15 1.089, H16 1.090, H17 1.090
C8: Si6 1.861, H18 1.091, H19 1.091, H20 1.090
C9: Si6 1.860, H21 1.092, H22 1.091, H23 1.090

Double bond: C3=C4

SMILES: CS/C=C\O[Si](C)(C)C


24
C7H12O4S
C 3.176 0.854 0.664
C 1.703 1.067 0.491
O 1.242 2.011 -0.116
C 0.790 0.037 1.134
C -0.540 -0.076 0.408
C -1.563 -0.927 1.138
C -2.958 -0.766 0.594
O -3.281 0.104 -0.177
S -0.247 -0.769 -1.253
C -0.766 0.509 -2.346
O 1.173 -0.948 -1.406
O -1.112 -1.904 -1.424
H 3.412 0.621 1.702
H 3.458 -0.009 0.059
H 3.726 1.731 0.337
H 1.297 -0.926 1.189
H 0.608 0.370 2.160
H -0.943 0.921 0.235
H -1.302 -1.986 1.114
H -1.598 -0.637 2.193
H -3.701 -1.489 0.969
H -0.159 1.389 -2.149
H -1.822 0.696 -2.170
H -0.595 0.128 -3.350

Bonds of each atom but hydrogen, with their lengths:
C1: C2 1.498, H13 1.090, H14 1.091, H15 1.086
C2: C1 1.498, O3 1.213, C4 1.519
O3: C2 1.213
C4: C2 1.519, C5 1.519, H16 1.090, H17 1.094
C5: C4 1.519, C6 1.518, S9 1.823, H18 1.089
C6: C5 1.518, C7 1.506, H19 1.091, H20 1.095
C7: C6 1.506, O8 1.207, H21 1.102
O8: C7 1.207
S9: C5 1.823, C10 1.760, O11 1.439, O12 1.437
C10: S9 1.760, H22 1.087, H23 1.087, H24 1.087
O11: S9 1.439
O12: S9 1.437

Double bonds: C2=O3, C7=O8, S9=O11, S9=O12

SMILES: CC(=O)C[C@H](CC=O)S(C)(=O)=O


19
C6H9NO3
O -0.510 -1.118 2.193
N 0.730 -0.906 1.577
C 0.650 -0.064 0.616
C -0.607 0.600 0.140
C -1.287 -0.228 -0.921
C -2.342 -1.175 -0.577
O -2.655 0.096 -1.164
C 1.938 0.195 -0.068
C 2.310 1.533 -0.533
O 1.842 0.547 -1.454
H -0.281 -1.730 2.895
H -0.368 1.574 -0.286
H -1.290 0.741 0.975
H -0.705 -0.401 -1.818
H -2.527 -2.026 -1.219
H -2.627 -1.280 0.461
H 2.729 -0.502 0.175
H 1.638 2.366 -0.372
H 3.360 1.778 -0.620

Bonds of each atom but hydrogen, with their lengths:
O1: N2 1.401, H11 0.959
N2: O1 1.401, C3 1.280
C3: N2 1.280, C4 1.499, C8 1.481
C4: C3 1.499, C5 1.508, H12 1.090, H13 1.088
C5: C4 1.508, C6 1.459, O7 1.427, H14 1.083
C6: C5 1.459, O7 1.435, H15 1.082, H16 1.082
O7: C5 1.427, C6 1.435
C8: C3 1.481, C9 1.465, O10 1.433, H17 1.082
C9: C8 1.465, O10 1.428, H18 1.082, H19 1.082
O10: C8 1.433, C9 1.428

Double bond: N2=C3

SMILES: O/N=C(\C[C@H]1CO1)[C@@H]1CO1


11
C4H6S
C -0.113 0.355 1.808
C 0.299 0.796 0.433
C 0.425 -0.007 -0.594
C 0.528 -0.808 -1.620
S -0.761 -1.196 -2.766
H 0.674 0.571 2.531
H -0.323 -0.711 1.830
H -1.006 0.893 2.130
H 0.515 1.849 0.292
H 1.459 -1.310 -1.851
H -1.695 -0.429 -2.193

Bonds of each atom but hydrogen, with their lengths:
C1: C2 1.502, H6 1.090, H7 1.087, H8 1.091
C2: C1 1.502, C3 1.310, H9 1.084
C3: C2 1.310, C4 1.306
C4: C3 1.306, S5 1.768, H10 1.083
S5: C4 1.768, H11 1.338

Double bonds: C2=C3, C3=C4

SMILES: CC=C=CS


33
C13H18ClN
N -1.515 -3.322 4.139
C -1.067 -2.547 3.064
C 0.189 -2.763 2.502
C 0.651 -1.946 1.476
C -0.115 -0.898 0.976
C 0.393 -0.024 -0.142
C 0.402 1.464 0.216
C 1.174 2.268 -0.839
C 1.048 1.657 -2.246
C 1.278 2.744 -3.274
Cl 1.414 2.088 -4.936
C -0.308 0.979 -2.388
C -0.409 -0.226 -1.444
C -1.374 -0.691 1.546
C -1.844 -1.495 2.573
H -2.518 -3.364 4.223
H -1.115 -4.245 4.171
H 0.810 -3.569 2.873
H 1.632 -2.133 1.056
H 1.431 -0.316 -0.328
H -0.629 1.819 0.279
H 0.842 1.612 1.202
H 2.229 2.324 -0.566
H 0.801 3.296 -0.857
H 1.827 0.902 -2.382
H 2.204 3.281 -3.084
H 0.452 3.452 -3.287
H -1.083 1.713 -2.150
H -0.474 0.667 -3.419
H -0.048 -1.126 -1.944
H -1.455 -0.410 -1.194
H -2.003 0.113 1.184
H -2.820 -1.307 3.004

Bonds of each atom but hydrogen, with their lengths:
N1: C2 1.399, H16 1.007, H17 1.006
C2: N1 1.399, C3 1.393, C15 1.397
C3: C2 1.393, C4 1.391, H18 1.083
C4: C3 1.391, C5 1.391, H19 1.083
C5: C4 1.391, C6 1.507, C14 1.397
C6: C5 1.507, C7 1.530, C13 1.542, H20 1.094
C7: C6 1.530, C8 1.535, H21 1.092, H22 1.090
C8: C7 1.535, C9 1.539, H23 1.091, H24 1.094
C9: C8 1.539, C10 1.514, C12 1.523, H25 1.093
C10: C9 1.514, Cl11 1.792, H26 1.087, H27 1.088
Cl11: C10 1.792
C12: C9 1.523, C13 1.534, H28 1.094, H29 1.090
C13: C6 1.542, C12 1.534, H30 1.091, H31 1.091
C14: C5 1.397, C15 1.386, H32 1.083
C15: C2 1.397, C14 1.386, H33 1.083

Aromatic bonds: C2:C3, C2:C15, C3:C4, C4:C5, C5:C14, C14:C15

SMILES: Nc1ccc([C@@H]2CC[C@H](CCl)CC2)cc1


28
C7H18N2Si
C 1.686 2.515 0.010
N 1.398 1.145 -0.416
C 0.206 0.680 -0.307
C -0.979 1.422 0.275
C -1.320 0.879 1.661
N -0.202 1.100 2.576
Si 0.056 -1.129 -0.861
C -1.727 -1.518 -1.277
C 1.139 -1.386 -2.352
C 0.631 -2.215 0.549
H 2.760 2.670 -0.036
H 1.341 2.709 1.026
H 1.210 3.232 -0.660
H -1.841 1.270 -0.378
H -0.790 2.491 0.346
H -2.186 1.415 2.050
H -1.608 -0.176 1.575
H -0.435 0.776 3.504
H 0.603 0.565 2.274
H -1.822 -2.551 -1.616
H -2.385 -1.393 -0.416
H -2.096 -0.874 -2.077
H 2.162 -1.090 -2.123
H 1.136 -2.432 -2.662
H 0.797 -0.782 -3.193
H 1.658 -1.966 0.818
H 0.600 -3.270 0.273
H 0.009 -2.085 1.437

Bonds of each atom but hydrogen, with their lengths:
C1: N2 1.463, H11 1.086, H12 1.090, H13 1.091
N2: C1 1.463, C3 1.284
C3: N2 1.284, C4 1.514, Si7 1.898
C4: C3 1.514, C5 1.527, H14 1.092, H15 1.088
C5: C4 1.527, N6 1.462, H16 1.090, H17 1.097
N6: C5 1.462, H18 1.010, H19 1.013
Si7: C3 1.898, C8 1.872, C9 1.861, C10 1.870
C8: Si7 1.872, H20 1.091, H21 1.091, H22 1.091
C9: Si7 1.861, H23 1.089, H24 1.091, H25 1.090
C10: Si7 1.870, H26 1.090, H27 1.091, H28 1.092

Double bond: N2=C3

SMILES: C/N=C(\CCN)[Si](C)(C)C